Distorted molecules: calculated positions (Å), displacements from the relaxed shape (Å), forces (eV/Å, ±0.009) and work on the way back, half of force times distance (eV); atoms in the order of the SMILES, hydrogens last

C=C[C@@H](CC(C)=O)C[C@@H](C=C)c1cccs1

34
positions, displacements, forces, work
C 3.372 0.638 -0.974 0.015 0.059 -0.008 -5.230 0.401 0.441 0.029
C 2.209 -0.157 -0.890 -0.119 0.110 0.115 6.784 -1.924 -1.419 0.591
C 0.875 0.276 -1.189 -0.021 0.135 -0.004 -0.632 -3.609 2.804 0.243
C 0.358 -0.470 -2.313 0.017 0.016 0.149 1.129 3.676 -6.292 0.430
C -0.975 0.095 -2.828 0.026 0.035 0.072 4.912 -11.699 -5.707 0.346
C -1.712 -0.840 -3.937 0.008 -0.113 0.027 1.324 8.477 -2.494 0.507
O -1.479 0.930 -2.336 -0.010 -0.147 0.098 -6.165 10.654 5.274 0.494
C 0.057 -0.500 0.028 0.007 -0.207 0.011 -3.201 30.602 -2.294 3.191
C 0.441 0.509 1.460 -0.023 0.167 0.111 1.623 -12.523 -2.073 1.179
C 0.088 1.789 1.513 -0.084 -0.026 0.051 0.628 6.743 0.656 0.097
C -0.494 2.491 0.544 0.067 -0.054 -0.077 -1.501 5.199 2.028 0.269
C -0.246 -0.456 2.436 -0.056 -0.071 -0.060 -0.477 2.643 1.961 0.139
C -1.464 -0.062 3.148 -0.069 0.071 0.057 6.360 -2.811 -3.529 0.420
C -1.653 -1.025 4.036 0.074 0.056 -0.063 -4.328 -1.622 5.113 0.367
C -0.807 -2.034 4.309 -0.040 0.005 0.055 1.839 2.897 -3.637 0.130
S 0.545 -1.845 3.222 0.002 -0.059 0.043 -1.097 1.295 -0.855 0.058
H 3.080 1.749 -1.061 -0.124 0.103 -0.003 1.387 -1.627 0.125 0.170
H 4.313 0.201 -0.803 -0.057 -0.027 0.036 1.052 0.106 0.048 0.031
H 2.545 -1.412 -0.909 0.033 -0.078 -0.010 -1.628 3.579 0.335 0.168
H 0.787 1.336 -1.348 -0.064 0.110 -0.059 -0.328 0.293 0.659 -0.007
H 0.239 -1.474 -2.221 -0.022 0.099 0.137 0.129 -3.037 0.347 0.128
H 1.083 -0.236 -3.326 0.054 0.083 -0.028 -1.607 -1.010 2.387 0.119
H -2.518 -0.160 -4.405 0.036 -0.008 -0.051 0.708 -1.398 1.206 0.012
H -1.085 -1.003 -4.772 -0.047 -0.001 -0.003 1.014 -0.708 -0.586 0.023
H -1.997 -1.631 -3.480 0.095 0.023 0.047 -2.232 -5.288 2.704 0.103
H 0.034 -1.305 0.084 -0.102 0.074 -0.038 0.333 -22.622 1.736 0.887
H -1.058 -0.023 -0.267 -0.055 0.055 -0.099 2.381 -1.902 1.189 0.177
H 1.511 0.168 1.348 -0.036 -0.050 -0.107 -0.563 1.359 0.949 0.075
H 0.627 2.385 2.363 0.038 0.095 0.020 -1.406 -0.991 -1.358 0.087
H -1.035 2.223 -0.336 -0.029 0.089 -0.060 0.111 -0.703 -0.353 0.022
H -0.703 3.725 0.850 0.020 0.129 0.035 0.772 -3.619 -1.114 0.245
H -2.090 0.689 2.942 -0.075 -0.018 0.127 -1.896 2.701 -0.858 0.008
H -2.553 -0.898 4.656 0.080 0.151 -0.028 0.237 -0.525 -0.033 0.030
H -0.781 -2.820 4.908 -0.027 0.044 -0.037 -0.434 -3.004 2.636 0.109

Sum of the work: 10.875 eV. Energy above the relaxed shape: 10.349 eV

C/C(=C/CO)CC(=O)O

19
positions, displacements, forces, work
C -0.795 1.277 -1.628 -0.014 -0.032 0.036 3.545 5.313 4.920 0.021
C -0.774 0.219 -0.634 -0.138 -0.100 -0.088 0.881 2.863 3.887 0.375
C -1.267 0.556 0.625 -0.013 0.077 -0.003 4.533 -7.017 -2.305 0.296
C -1.087 -0.335 1.832 -0.009 0.050 -0.004 -0.965 2.555 -0.461 -0.069
O -0.226 0.270 2.753 -0.012 0.043 -0.028 -1.108 -0.014 1.113 0.009
C 0.341 -0.697 -0.892 0.036 0.127 -0.063 -1.799 -6.216 -0.812 0.402
C 1.709 -0.543 -0.377 0.024 0.064 -0.122 1.020 2.666 7.847 0.381
O 1.918 0.001 0.867 -0.026 0.020 0.103 -0.770 -2.588 -6.662 0.359
O 2.695 -1.139 -1.008 0.061 0.059 -0.005 -6.476 -0.357 -4.298 0.197
H -1.492 2.112 -1.357 -0.053 -0.015 0.023 1.011 -0.435 0.030 0.023
H 0.302 1.666 -1.896 0.112 -0.063 0.039 -2.384 -0.635 0.705 0.100
H -1.176 0.918 -2.390 0.009 0.087 0.168 -3.224 -3.221 -8.038 0.830
H -1.918 1.249 0.710 -0.042 -0.108 -0.052 -4.053 5.069 0.421 0.200
H -0.731 -1.246 1.519 -0.024 0.131 -0.045 0.812 -2.396 -0.529 0.155
H -2.061 -0.442 2.263 -0.031 0.080 -0.084 -0.385 -0.272 0.645 0.032
H 0.594 0.266 2.303 -0.028 -0.100 -0.018 1.626 0.247 -0.582 0.030
H 0.335 -1.105 -1.967 -0.068 -0.106 -0.069 0.274 1.123 1.246 0.112
H -0.076 -1.809 -0.382 -0.025 -0.051 0.008 1.608 2.705 -0.972 0.093
H 3.446 -1.095 -0.580 -0.026 -0.039 -0.037 5.857 0.609 3.848 0.159

Sum of the work: 3.704 eV. Energy above the relaxed shape: 3.747 eV

O=C1N[C@@H](C2CCC2)[C@@H]1S

21
positions, displacements, forces, work
O -1.795 2.220 -2.118 0.009 0.032 -0.047 -4.169 4.226 -7.690 -0.230
C -1.335 1.705 -1.256 -0.057 0.062 -0.116 4.378 -6.269 10.856 0.949
N -1.632 0.554 -0.362 -0.066 0.034 0.055 1.879 2.972 -3.273 0.101
C -0.447 0.760 0.524 0.044 0.057 -0.046 -5.990 -1.132 3.955 0.255
C 0.407 -0.377 0.791 -0.093 0.051 0.119 3.182 -2.358 -3.310 0.405
C 1.103 -0.975 -0.587 -0.024 0.043 0.024 1.735 0.428 0.730 0.003
C 1.169 -2.320 0.083 0.125 0.092 0.031 -2.821 -3.778 0.185 0.347
C 0.022 -1.880 1.113 0.043 -0.037 0.099 -0.738 2.768 -7.773 0.452
C -0.149 1.931 -0.281 -0.098 -0.007 -0.019 1.888 2.982 0.344 0.106
S -0.185 3.572 0.712 -0.030 0.061 0.104 -0.269 -0.706 -2.822 0.164
H -2.420 0.019 -0.461 -0.018 0.060 -0.058 -2.010 -2.127 0.406 0.057
H -0.991 0.928 1.545 -0.116 -0.052 -0.009 1.275 0.702 -1.220 0.087
H 1.272 -0.150 1.371 -0.012 -0.011 -0.004 0.368 0.680 0.859 0.008
H 2.147 -0.696 -0.957 0.041 -0.043 -0.044 -1.510 0.454 0.584 0.054
H 0.410 -0.934 -1.409 -0.026 0.006 0.041 -0.272 -0.083 -0.227 0.001
H 0.753 -3.287 -0.544 -0.009 -0.033 0.030 1.323 2.330 1.268 0.025
H 2.092 -2.662 0.583 0.129 -0.009 0.002 -0.289 0.664 -0.347 0.022
H -0.020 -2.167 2.031 -0.017 -0.010 -0.024 -0.100 -1.809 5.659 0.058
H -0.969 -2.047 0.564 0.056 -0.057 -0.048 1.167 -0.066 0.941 -0.012
H 0.830 1.809 -0.682 -0.073 -0.004 0.088 0.809 0.406 -0.744 0.063
H -0.322 4.213 -0.541 0.134 -0.015 -0.060 0.162 -0.282 1.619 0.036

Sum of the work: 2.952 eV. Energy above the relaxed shape: 2.940 eV

CO/C(CS)=N\CCCO

23
positions, displacements, forces, work
C -0.335 -0.550 -2.917 0.016 0.002 -0.001 -2.394 -1.216 0.944 0.021
O 0.127 -0.718 -1.578 -0.001 -0.028 0.003 0.638 0.001 -0.101 0.000
C -0.719 -0.615 -0.526 0.027 0.000 0.024 -2.372 0.999 -4.134 0.082
C -2.148 -0.117 -0.789 -0.006 0.009 -0.007 0.945 0.406 1.672 0.007
S -2.191 1.711 -0.971 -0.041 0.023 -0.002 0.310 -0.404 0.417 0.011
N -0.389 -0.846 0.618 -0.009 0.012 -0.023 2.245 -1.184 4.049 0.064
C 1.080 -1.143 0.895 0.046 -0.019 0.006 -2.299 2.171 -1.043 0.077
C 1.743 0.214 1.074 -0.033 0.019 -0.040 1.652 -0.792 2.582 0.086
C 1.219 0.987 2.332 -0.045 0.012 0.017 2.212 -1.024 -0.888 0.063
O -0.056 1.398 2.153 0.021 -0.020 -0.015 -3.310 -0.327 -0.195 0.030
H -0.815 0.420 -3.027 -0.001 -0.001 0.038 -0.038 -0.094 -0.166 0.003
H -1.045 -1.411 -3.173 0.006 -0.062 -0.008 0.766 1.295 0.238 0.039
H 0.496 -0.642 -3.541 -0.031 -0.003 0.006 1.355 0.002 -0.806 0.023
H -2.598 -0.522 -1.639 -0.007 -0.004 0.052 -0.508 -0.563 -1.520 0.037
H -2.752 -0.437 0.063 -0.006 -0.021 -0.007 0.165 0.249 -0.051 0.003
H -1.431 1.931 0.131 0.017 -0.009 -0.015 -0.219 0.062 -0.302 0.000
H 1.105 -1.705 1.778 0.007 0.030 -0.012 0.164 -0.786 1.235 0.019
H 1.474 -1.679 0.074 -0.020 -0.006 0.008 0.627 -0.629 -0.769 0.007
H 2.826 -0.004 1.270 -0.010 0.019 0.003 -0.640 0.302 -0.220 -0.006
H 1.694 0.847 0.233 0.003 0.036 0.017 -0.287 0.531 -1.165 0.001
H 1.814 1.889 2.479 -0.052 0.019 0.019 0.140 -0.064 -0.061 0.005
H 1.382 0.359 3.222 0.021 -0.001 0.005 -0.230 -0.020 -0.043 0.003
H -0.628 0.611 1.915 -0.045 -0.025 0.008 1.076 1.085 0.325 0.036

Sum of the work: 0.611 eV. Energy above the relaxed shape: 0.602 eV